# Bond lengths and angles of Cc1ccc([C@H]2C[N@@]2Cl)cc1 (calculated, isolated molecules, atoms numbered as in the SMILES, hydrogens last)

| bond | length (Å) |
| --- | --- |
| C1-C2 | 1.502 |
| C2:C3 | 1.397 |
| C3:C4 | 1.386 |
| C4:C5 | 1.396 |
| C5-C6 | 1.483 |
| C6-C7 | 1.476 |
| C7-N8 | 1.476 |
| N8-Cl9 | 1.744 |
| C5:C10 | 1.390 |
| C10:C11 | 1.392 |
| C11:C2 | 1.392 |
| N8-C6 | 1.500 |
| C1-H12 | 1.089 |
| C1-H13 | 1.088 |
| C1-H14 | 1.091 |
| C3-H15 | 1.082 |
| C4-H16 | 1.082 |
| C6-H17 | 1.083 |
| C7-H18 | 1.080 |
| C7-H19 | 1.080 |
| C10-H20 | 1.081 |
| C11-H21 | 1.082 |

| angle | value (degrees) |
| --- | --- |
| C1-C2-C3 | 120.6 |
| C1-C2-C11 | 121.2 |
| C3-C2-C11 | 118.2 |
| C2-C3-C4 | 120.9 |
| C3-C4-C5 | 120.7 |
| C4-C5-C6 | 118.6 |
| C4-C5-C10 | 118.6 |
| C6-C5-C10 | 122.7 |
| C5-C6-C7 | 123.0 |
| C5-C6-N8 | 121.9 |
| C7-C6-N8 | 59.4 |
| C6-C7-N8 | 61.1 |
| C7-N8-Cl9 | 111.7 |
| C7-N8-C6 | 59.5 |